**Proton affinities, computed (isolated molecules, 298.15 K, ±0.5 kcal/mol)**

CCc1cccc(NC(=O)CC=O)c1:

ion formed: atom, proton affinity (kcal/mol)
CCc1cccc(NC(=[OH+])CC=O)c1: O, 214.2

Nc1ccc(CC(C(=O)O)C(F)(F)F)cc1:

[NH3+]c1ccc(CC(C(=O)O)C(F)(F)F)cc1: N, 209.7
Nc1ccc(CC(C(O)=[OH+])C(F)(F)F)cc1: O, 196.1
Nc1ccc(CC(C(=O)[OH2+])C(F)(F)F)cc1: O, 179.3

O=Cc1nc[nH]n1:

O=Cc1n[nH]c[nH+]1: N, 209.7
O=Cc1nc[nH][nH+]1: N, 198.3
[OH+]=Cc1nc[nH]n1: O, 196.6

N#CN(N)c1ncn[nH]1:

N#CN(N)c1[nH]nc[nH+]1: N, 211.1
N#CN(N)c1nc[nH+][nH]1: N, 203.9
[NH+]#CN(N)c1ncn[nH]1: N, 189.4
N#CN([NH3+])c1ncn[nH]1: N, 187.8
N#C[NH+](N)c1ncn[nH]1: N, 163.6

C=Cc1cccc(NC(=O)C[N+](=O)[O-])c1:

C=Cc1cccc(NC(=[OH+])C[N+](=O)[O-])c1: O, 202.9

CC(=O)CCCOC(C)=O:

CC(=O)CCCOC(C)=[OH+]: O, 214.3
CC(=O)OCCCC(C)=[OH+]: O, 213.9